Computed bond strengths (gas phase, 298.15 K, some bonds left out, machine-learned potential, ±0.5 kcal/mol)

CSc1ccc(C(N)=O)cn1:

bond: radicals formed, bond dissociation enthalpy (kcal/mol)
C-S: [CH3] + NC(=O)c1ccc([S])nc1, 75.0
C-S: C[S] + NC(=O)c1cc[c]nc1, 85.3
C-C: CSc1cc[c]cn1 + N[C]=O, 102.0
C-N: CSc1ccc([C]=O)cn1 + [NH2], 98.1
C-H: [CH2]Sc1ccc(C(N)=O)cn1 + [H], 94.8
C-H: CSc1[c]cc(C(N)=O)cn1 + [H], 113.8
C-H: CSc1c[c]c(C(N)=O)cn1 + [H], 110.9
N-H: CSc1ccc(C([NH])=O)cn1 + [H], 110.4
C-H: CSc1ccc(C(N)=O)[c]n1 + [H], 105.1

CSc1ccc(C)cn1:

C-S: [CH3] + Cc1ccc([S])nc1, 73.0
C-S: C[S] + Cc1cc[c]nc1, 84.4
C-C: CSc1cc[c]cn1 + [CH3], 104.7
C-H: [CH2]Sc1ccc(C)cn1 + [H], 94.5
C-H: CSc1[c]cc(C)cn1 + [H], 113.3
C-H: CSc1c[c]c(C)cn1 + [H], 111.8
C-H: [CH2]c1ccc(SC)nc1 + [H], 89.0
C-H: CSc1ccc(C)[c]n1 + [H], 107.5

CSc1ccc(C)nc1:

C-C: CSc1cc[c]nc1 + [CH3], 100.2
C-H: [CH2]Sc1ccc(C)nc1 + [H], 93.8
C-H: CSc1[c]cc(C)nc1 + [H], 111.4
C-H: CSc1c[c]c(C)nc1 + [H], 112.8
C-H: [CH2]c1ccc(SC)cn1 + [H], 89.7
C-H: CSc1[c]nc(C)cc1 + [H], 105.7

CSc1ccc(C2CC2)cn1:

C-S: [CH3] + [S]c1ccc(C2CC2)cn1, 72.3
C-S: C[S] + [c]1ccc(C2CC2)cn1, 84.5
C-C: CSc1cc[c]cn1 + [CH]1CC1, 114.0
C-H: [CH2]Sc1ccc(C2CC2)cn1 + [H], 94.4
C-H: CSc1[c]cc(C2CC2)cn1 + [H], 113.3
C-H: CSc1c[c]c(C2CC2)cn1 + [H], 111.5
C-H: CSc1ccc([C]2CC2)cn1 + [H], 97.3
C-H: CSc1ccc(C2[CH]C2)cn1 + [H], 108.3
C-H: CSc1ccc(C2CC2)[c]n1 + [H], 106.8